Bond dissociation enthalpies (calculated, isolated molecules, 298.15 K, ±0.6 kcal/mol)

**NCCNC(=O)C(N)Cl**

bond: radicals formed | bond dissociation enthalpy (kcal/mol)
N-H: NCC[N]C(=O)C(N)Cl + [H] | 111.1
N-H: [NH]C(Cl)C(=O)NCCN + [H] | 105.5
C-N: [NH]CCN + NC(Cl)[C]=O | 101.0
C-N: [CH2]CN + [NH]C(=O)C(N)Cl | 100.1
N-H: [NH]CCNC(=O)C(N)Cl + [H] | 100.1
C-H: NC[CH]NC(=O)C(N)Cl + [H] | 94.8
C-H: N[CH]CNC(=O)C(N)Cl + [H] | 93.8
C-N: [NH2] + [CH2]CNC(=O)C(N)Cl | 88.3
C-H: NCCNC(=O)[C](N)Cl + [H] | 86.1
C-N: NCCNC(=O)[CH]Cl + [NH2] | 83.9
C-C: NCCN[C]=O + N[CH]Cl | 83.3
C-C: [CH2]N + [CH2]NC(=O)C(N)Cl | 78.7
C-Cl: N[CH]C(=O)NCCN + [Cl] | 70.4

**CC(C)(C)CC(O)COP(=O)(O)O**

O-P: CC(C)(C)CC(O)CO[P](=O)O + [OH] | 125.3
O-H: CC(C)(C)CC(O)COP([O])(=O)O + [H] | 117.5
O-P: CC(C)(C)CC(O)C[O] + O=[P](O)O | 115.5
O-H: CC(C)(C)CC([O])COP(=O)(O)O + [H] | 107.1
C-H: [CH2]C(C)(C)CC(O)COP(=O)(O)O + [H] | 102.5
C-H: CC(C)(C)CC(O)[CH]OP(=O)(O)O + [H] | 99.8
C-H: CC(C)(C)[CH]C(O)COP(=O)(O)O + [H] | 99.0
C-O: [CH2]C(O)CC(C)(C)C + [O]P(=O)(O)O | 98.2
C-O: CC(C)(C)C[CH]COP(=O)(O)O + [OH] | 97.9
C-H: CC(C)(C)C[C](O)COP(=O)(O)O + [H] | 90.5
C-C: CC(C)(C)C[CH]O + [CH2]OP(=O)(O)O | 90.5
C-C: [CH3] + C[C](C)CC(O)COP(=O)(O)O | 86.3
C-C: C[C](C)C + [CH2]C(O)COP(=O)(O)O | 85.6
C-C: [CH2]C(C)(C)C + O=P(O)(O)OC[CH]O | 83.4

**O=CN(COC(F)(F)F)CC1CCC1**

C-F: O=CN(CO[C](F)F)CC1CCC1 + [F] | 128.1
C-O: [O]CN(C=O)CC1CCC1 + F[C](F)F | 103.5
C-H: O=CN(COC(F)(F)F)CC1[CH]CC1 + [H] | 100.3
C-H: O=CN(COC(F)(F)F)CC1C[CH]C1 + [H] | 100.1
C-H: O=CN(COC(F)(F)F)C[C]1CCC1 + [H] | 98.6
C-H: O=CN([CH]OC(F)(F)F)CC1CCC1 + [H] | 97.0
C-N: O=C[N]COC(F)(F)F + [CH2]C1CCC1 | 96.4
C-N: O=C[N]CC1CCC1 + [CH2]OC(F)(F)F | 95.2
C-H: O=[C]N(COC(F)(F)F)CC1CCC1 + [H] | 94.6
C-N: [CH]=O + FC(F)(F)OC[N]CC1CCC1 | 94.6
C-H: O=CN([CH]C1CCC1)COC(F)(F)F + [H] | 94.1
C-O: [CH2]N(C=O)CC1CCC1 + [O]C(F)(F)F | 92.8
C-C: [CH2]N(C=O)COC(F)(F)F + [CH]1CCC1 | 86.3